## Conformers, computed (isolated molecules, atoms numbered as in the SMILES, hydrogens last, machine-learned potential, ±0.1 kcal/mol)

### NC(=O)[C@@]1(Nc2ccc[nH]2)CC[C@](N)(O)C[C@H](Cl)C1

{"conformer": "1", "shape": "H20-N1-C2-O3 8°; N1-C2-C4-N5 31°; C2-C4-N5-C6 69°; C4-N5-C6-C7 -13°; C12-C13-N14-H31 64°; hydrogen bond N14-H···O3 2.18 Å", "relative_energy_kcal_per_mol": 0.00}
{"conformer": "2", "shape": "H20-N1-C2-O3 -166°; N1-C2-C4-N5 -134°; C2-C4-N5-C6 65°; C4-N5-C6-C7 -72°; C12-C13-N14-H31 -60°", "relative_energy_kcal_per_mol": 0.13}
{"conformer": "3", "shape": "H20-N1-C2-O3 6°; N1-C2-C4-N5 -151°; C2-C4-N5-C6 -169°; C4-N5-C6-C7 -20°; C12-C13-N14-H31 -61°; hydrogen bond N1-H···N14 1.99 Å; hydrogen bond N5-H···O3 2.04 Å", "relative_energy_kcal_per_mol": 0.59}
{"conformer": "4", "shape": "H20-N1-C2-O3 1°; N1-C2-C4-N5 16°; C2-C4-N5-C6 89°; C4-N5-C6-C7 -64°; C12-C13-N14-H31 -45°", "relative_energy_kcal_per_mol": 0.74}
{"conformer": "5", "shape": "H20-N1-C2-O3 177°; N1-C2-C4-N5 17°; C2-C4-N5-C6 84°; C4-N5-C6-C7 -55°; C12-C13-N14-H31 -52°", "relative_energy_kcal_per_mol": 1.53}

### NC(=O)C1(O)CCC1

{"conformer": "1", "shape": "H9-N1-C2-O3 -173°; N1-C2-C4-O5 15°; C2-C4-O5-H11 79°", "relative_energy_kcal_per_mol": 0.00}
{"conformer": "2", "shape": "H9-N1-C2-O3 172°; N1-C2-C4-O5 -10°; C2-C4-O5-H11 -84°", "relative_energy_kcal_per_mol": 0.34}

### NC(=O)C1(O)CSCSC1

{"conformer": "1", "shape": "H11-N1-C2-O3 -180°; N1-C2-C4-O5 0°; C2-C4-O5-H13 -180°; C2 on C4 equatorial; O5 on C4 axial", "relative_energy_kcal_per_mol": 0.00}
{"conformer": "2", "shape": "H11-N1-C2-O3 -172°; N1-C2-C4-O5 -174°; C2-C4-O5-H13 -7°; hydrogen bond O5-H···O3 1.91 Å", "relative_energy_kcal_per_mol": 4.99}
{"conformer": "3", "shape": "H11-N1-C2-O3 174°; N1-C2-C4-O5 11°; C2-C4-O5-H13 -139°", "relative_energy_kcal_per_mol": 5.54}
{"conformer": "4", "shape": "H11-N1-C2-O3 1°; N1-C2-C4-O5 179°; C2-C4-O5-H13 0°; C2 on C4 equatorial; O5 on C4 axial; hydrogen bond O5-H···O3 1.91 Å", "relative_energy_kcal_per_mol": 7.68}

### NC(=O)[C@@]1(OC(F)(F)F)C[C@@H]2CC[C@@H]2CCN1

{"conformer": "1", "shape": "H18-N1-C2-O3 -165°; N1-C2-C4-O5 -37°; C2-C4-O5-C6 -82°; C4-O5-C6-F7 43°; hydrogen bond N17-H···O3 2.12 Å", "relative_energy_kcal_per_mol": 0.00}
{"conformer": "2", "shape": "H18-N1-C2-O3 -174°; N1-C2-C4-O5 145°; C2-C4-O5-C6 -75°; C4-O5-C6-F7 37°", "relative_energy_kcal_per_mol": 1.60}
{"conformer": "3", "shape": "H18-N1-C2-O3 -10°; N1-C2-C4-O5 -43°; C2-C4-O5-C6 169°; C4-O5-C6-F7 -83°; hydrogen bond N17-H···O3 2.14 Å", "relative_energy_kcal_per_mol": 1.91}
{"conformer": "4", "shape": "H18-N1-C2-O3 -10°; N1-C2-C4-O5 -41°; C2-C4-O5-C6 -155°; C4-O5-C6-F7 -48°; hydrogen bond N17-H···O3 2.09 Å", "relative_energy_kcal_per_mol": 2.76}

### NC(=O)[C@@]1(OC(F)(F)F)C[C@H]2CC[C@H]2CCN1

{"conformer": "1", "shape": "H18-N1-C2-O3 -168°; N1-C2-C4-O5 -32°; C2-C4-O5-C6 -80°; C4-O5-C6-F7 44°; hydrogen bond N17-H···O3 2.11 Å", "relative_energy_kcal_per_mol": 0.00}
{"conformer": "2", "shape": "H18-N1-C2-O3 -175°; N1-C2-C4-O5 149°; C2-C4-O5-C6 -73°; C4-O5-C6-F7 34°", "relative_energy_kcal_per_mol": 0.61}
{"conformer": "3", "shape": "H18-N1-C2-O3 -169°; N1-C2-C4-O5 -32°; C2-C4-O5-C6 -77°; C4-O5-C6-F7 -81°; hydrogen bond N17-H···O3 2.09 Å", "relative_energy_kcal_per_mol": 1.63}
{"conformer": "4", "shape": "H18-N1-C2-O3 11°; N1-C2-C4-O5 44°; C2-C4-O5-C6 67°; C4-O5-C6-F7 -34°", "relative_energy_kcal_per_mol": 2.73}
{"conformer": "5", "shape": "H18-N1-C2-O3 2°; N1-C2-C4-O5 150°; C2-C4-O5-C6 63°; C4-O5-C6-F7 -105°", "relative_energy_kcal_per_mol": 4.32}

### NC(=O)[C@@]1(OC(F)(F)F)COC(Cl)(Cl)C[C@@H]2[C@@H](C(F)F)[C@H]21

{"conformer": "1", "shape": "H22-N1-C2-O3 -6°; N1-C2-C4-O5 -20°; C2-C4-O5-C6 -85°; C4-O5-C6-F7 157°; C16-C17-C18-F19 153°", "relative_energy_kcal_per_mol": 0.00}
{"conformer": "2", "shape": "H22-N1-C2-O3 178°; N1-C2-C4-O5 20°; C2-C4-O5-C6 -163°; C4-O5-C6-F7 75°; C16-C17-C18-F19 151°", "relative_energy_kcal_per_mol": 0.14}
{"conformer": "3", "shape": "H22-N1-C2-O3 -178°; N1-C2-C4-O5 10°; C2-C4-O5-C6 162°; C4-O5-C6-F7 175°; C16-C17-C18-F19 -96°", "relative_energy_kcal_per_mol": 0.97}
{"conformer": "4", "shape": "H22-N1-C2-O3 -10°; N1-C2-C4-O5 27°; C2-C4-O5-C6 80°; C4-O5-C6-F7 -38°; C16-C17-C18-F19 146°", "relative_energy_kcal_per_mol": 2.87}